Reaction enthalpies from bond strengths (computed, isolated molecules, 298.15 K, bond dissociation enthalpies in kJ/mol, ±2 kJ/mol)

O=CCCC(=O)Oc1ccccc1 + S → O=CS + CCC(=O)Oc1ccccc1: ΔH 0.8 kJ/mol
  broken: C-C in O=CCCC(=O)Oc1ccccc1 355.8, S-H in S 380.5
  formed: C-S in O=CS 309.2, C-H in CCC(=O)Oc1ccccc1 426.3